Computed forces (±0.009 eV/Å), one bond to hydrogen stretched or pressed. Atoms in the order of the SMILES, hydrogens last

| molecule | bond | relaxed length (Å) | length (Å) | force on H, away from its neighbour (eV/Å) | energy above the relaxed shape (eV) |
| --- | --- | --- | --- | --- | --- |
| N#Cc1cc(-c2ccc(N)cc2)on1 | C12–H21 | 1.082 | 1.297 | -4.183 | 0.553 |
| C[Si](C)(C)CSSCc1ccccc1 | C8–H26 | 1.087 | 1.414 | -4.416 | 0.982 |
| Nc1nc(=O)[nH]cc1[C@H]1CO1 | C9–H16 | 1.085 | 1.410 | -4.470 | 0.992 |
| C=CCCO/C=C\P(C)C | C3–H14 | 1.091 | 0.959 | 6.358 | 0.367 |
| O=[N+]([O-])c1ccc([C@H]2C=C(Br)C2)cc1 | C5–H15 | 1.078 | 0.992 | 4.003 | 0.160 |
| O=C(O)C/C=C(/O)Cc1ccco1 | C8–H19 | 1.093 | 0.961 | 6.277 | 0.362 |